Enthalpies of homolysis (computed, isolated molecules, 298.15 K, from a machine-learned potential, ±0.4 kcal/mol)

CS(=O)C=CBr:

| bond | radicals formed | enthalpy of homolysis (kcal/mol) |
| --- | --- | --- |
| C-S | [CH3] (methyl radical) + O=[S]C=CBr | 51.2 |
| C-S | C[S]=O + [CH]=CBr | 62.6 |
| C-Br | [CH]=CS(C)=O + [Br] (bromine atom) | 78.9 |
| C-H | [CH2]S(=O)C=CBr + [H] (hydrogen atom) | 102.5 |
| C-H | CS(=O)[C]=CBr + [H] (hydrogen atom) | 108.4 |
| C-H | CS(=O)C=[C]Br + [H] (hydrogen atom) | 108.6 |

CSC=CBr:

| bond | radicals formed | enthalpy of homolysis (kcal/mol) |
| --- | --- | --- |
| C-S | [CH3] (methyl radical) + [S]C=CBr | 66.9 |
| C-S | C[S] + [CH]=CBr | 84.5 |
| C-Br | [CH]=CSC + [Br] (bromine atom) | 81.1 |
| C-H | [CH2]SC=CBr + [H] (hydrogen atom) | 94.3 |
| C-H | CS[C]=CBr + [H] (hydrogen atom) | 101.9 |
| C-H | CSC=[C]Br + [H] (hydrogen atom) | 109.4 |

FC=CBr:

| bond | radicals formed | enthalpy of homolysis (kcal/mol) |
| --- | --- | --- |
| C-F | [F] (fluorine atom) + [CH]=CBr | 120.5 |
| C-Br | [CH]=CF + [Br] (bromine atom) | 81.3 |
| C-H | F[C]=CBr + [H] (hydrogen atom) | 112.6 |
| C-H | FC=[C]Br + [H] (hydrogen atom) | 111.7 |

N#CCC=CBr:

| bond | radicals formed | enthalpy of homolysis (kcal/mol) |
| --- | --- | --- |
| C-C | [C]#N + [CH2]C=CBr | 103.2 |
| C-C | [CH2]C#N + [CH]=CBr | 92.0 |
| C-Br | [CH]=CCC#N + [Br] (bromine atom) | 80.4 |
| C-H | N#C[CH]C=CBr + [H] (hydrogen atom) | 80.8 |
| C-H | N#CC[C]=CBr + [H] (hydrogen atom) | 109.3 |
| C-H | N#CCC=[C]Br + [H] (hydrogen atom) | 109.4 |